Vibrations, calculated (gas phase, harmonic):

CCC/C=N\COC, C6H13NO:

Harmonic vibrations (cm^-1): 27, 47, 108, 127, 175, 221, 237, 300, 347, 371, 494, 515, 639, 780, 816, 912, 926, 948, 983, 1002, 1076, 1090, 1109, 1166, 1183, 1191, 1233, 1253, 1288, 1330, 1357, 1378, 1408, 1418, 1424, 1471, 1486, 1493, 1496, 1499, 1511, 1514, 1524, 1719, 2963, 3000, 3033, 3036, 3041, 3074, 3078, 3080, 3085, 3104, 3111, 3120, 3148
Zero-point energy: 493.2 kJ/mol
Entropy at 298.15 K (vibrations below 60 cm^-1 counted as 60): 407.7 J/(mol K)
Rotational constants (GHz): 4.774, 0.886, 0.816

C#C[C@@H]1C[C@H](OC)[C@@H](OCN2CC2)[C@@H]1SCC(C)C, C15H25NO2S:

Harmonic vibrations (cm^-1): 19, 32, 39, 42, 62, 80, 85, 100, 109, 117, 142, 162, 184, 212, 226, 231, 242, 258, 265, 300, 307, 320, 355, 386, 409, 434, 436, 446, 497, 503, 523, 557, 612, 628, 645, 653, 745, 781, 788, 827, 847, 876, 883, 907, 921, 931, 969, 974, 976, 1005, 1020, 1038, 1040, 1053, 1095, 1102, 1106, 1118, 1124, 1130, 1132, 1144, 1155, 1176, 1181, 1186, 1188, 1202, 1224, 1227, 1251, 1257, 1261, 1282, 1288, 1306, 1310, 1318, 1328, 1360, 1365, 1370, 1374, 1398, 1402, 1417, 1418, 1431, 1461, 1482, 1495, 1497, 1498, 1500, 1505, 1508, 1517, 1519, 1519, 1536, 2174, 2992, 2997, 3003, 3022, 3025, 3034, 3036, 3044, 3052, 3058, 3062, 3072, 3091, 3094, 3101, 3108, 3116, 3119, 3120, 3123, 3125, 3141, 3211, 3224, 3462
Zero-point energy: 1001.7 kJ/mol
Entropy at 298.15 K (vibrations below 60 cm^-1 counted as 60): 638.3 J/(mol K)
Rotational constants (GHz): 0.364, 0.287, 0.217

CS(=O)(=O)/C=C\[C@@H]1C[C@@H]1CCl, C7H11ClO2S:

Harmonic vibrations (cm^-1): 30, 38, 65, 125, 162, 176, 215, 260, 268, 300, 346, 361, 413, 472, 493, 562, 620, 711, 728, 749, 801, 806, 863, 889, 932, 975, 977, 992, 1001, 1012, 1069, 1125, 1140, 1156, 1173, 1226, 1249, 1270, 1291, 1344, 1356, 1370, 1418, 1435, 1456, 1461, 1497, 1502, 1670, 3056, 3096, 3140, 3141, 3154, 3163, 3172, 3177, 3207, 3221, 3240
Zero-point energy: 456.5 kJ/mol
Entropy at 298.15 K (vibrations below 60 cm^-1 counted as 60): 456.9 J/(mol K)
Rotational constants (GHz): 1.355, 0.508, 0.423